## Interaction energies, calculated (isolated molecules, molecules kept rigid in the shapes that they have in contact, zero with the same shapes far apart, machine-learned potential, ±0.1 kcal/mol)

### C#C/C=C/C=O and hydrogen sulfide (S), O···S

distance (Å),energy (kcal/mol)
3.14,-1.1
3.34,-2.5
3.54,-2.8
3.74,-2.7
3.94,-2.3
4.24,-1.8
4.54,-1.3
5.04,-0.8
5.54,-0.6
6.54,-0.3
7.54,-0.2
9.54,-0.1

### [SiH3][C@@H]1CCN1 and acetamide (CC(N)=O), N···H

distance (Å),energy (kcal/mol)
1.58,-3.9
1.78,-8.7
1.98,-9.8
2.18,-9.2
2.38,-8.0
2.68,-6.1
2.98,-4.5
3.48,-2.6
3.98,-1.6
4.98,-0.6
5.98,-0.3
7.98,-0.1

### chloride ([Cl-]) and aniline (Nc1ccccc1), Cl···H

distance (Å),energy (kcal/mol)
1.75,-12.2
1.95,-17.2
2.15,-18.4
2.35,-17.7
2.55,-16.3
2.85,-13.8
3.15,-11.5
3.65,-8.4
4.15,-6.3
5.15,-3.7
6.15,-2.2
8.15,-1.1

### O=C1C[C@@H](Cl)N1 and acetylene (C#C), N···C

distance (Å),energy (kcal/mol)
2.80,-2.7
3.00,-4.6
3.20,-5.0
3.40,-4.7
3.60,-4.2
3.90,-3.3
4.20,-2.5
4.70,-1.5
5.20,-1.0
6.20,-0.4
7.20,-0.2
9.20,-0.1

### fluoride ([F-]) and dimethyl sulfone (CS(C)(=O)=O), F···H

distance (Å),energy (kcal/mol)
1.36,-29.4
1.56,-35.1
1.76,-36.5
1.96,-35.6
2.16,-33.6
2.46,-29.8
2.76,-25.8
3.26,-19.9
3.76,-15.4
4.76,-9.7
5.76,-6.6
7.76,-3.4

### trimethylamine (CN(C)C) and sulfur dioxide (O=S=O), N···S

distance (Å),energy (kcal/mol)
1.84,-4.2
2.04,-12.9
2.24,-14.7
2.44,-13.7
2.64,-11.8
2.94,-8.8
3.24,-6.3
3.74,-3.6
4.24,-2.1
5.24,-0.8
6.24,-0.3
8.24,-0.1